Relaxed molecules: computed positions (Å); atoms in the order of the SMILES, hydrogens last

C/N=C\C=C/COC

atom x y z
C1 2.073 -2.961 1.038
N2 0.640 -2.712 0.949
C3 0.249 -1.559 0.561
C4 1.084 -0.422 0.170
C5 0.609 0.787 -0.161
C6 -0.821 1.217 -0.168
O7 -0.977 2.176 -1.190
C8 -2.303 2.645 -1.254
H9 2.554 -2.291 1.752
H10 2.565 -2.838 0.071
H11 2.229 -3.983 1.370
H12 -0.827 -1.418 0.517
H13 2.154 -0.570 0.154
H14 1.306 1.569 -0.437
H15 -1.084 1.661 0.802
H16 -1.501 0.375 -0.335
H17 -3.001 1.830 -1.470
H18 -2.600 3.119 -0.313
H19 -2.350 3.377 -2.053

Angles: C1–N2–C3 118°, N2–C3–C4 127°, C3–C4–C5 124°, C4–C5–C6 127°, C5–C6–O7 108°, C6–O7–C8 111°

N2=C3 Z: C1 and C4 on the same side
C4=C5 Z: C3 and C6 on the same side

CSC1CCN([N+](=O)[O-])CC1

atom x y z
C1 1.019 -3.278 0.450
S2 0.058 -2.109 1.426
C3 -0.272 -0.844 0.174
C4 0.981 -0.081 -0.250
C5 0.623 1.036 -1.225
N6 -0.392 1.927 -0.662
N7 0.096 2.815 0.293
O8 -0.708 3.285 1.080
O9 1.282 3.101 0.235
C10 -1.613 1.230 -0.258
C11 -1.314 0.117 0.740
H12 1.190 -4.146 1.082
H13 1.981 -2.866 0.156
H14 0.461 -3.591 -0.431
H15 -0.698 -1.353 -0.697
H16 1.459 0.347 0.634
H17 1.702 -0.749 -0.721
H18 0.175 0.628 -2.132
H19 1.489 1.624 -1.504
H20 -2.315 1.953 0.139
H21 -2.027 0.816 -1.178
H22 -0.943 0.558 1.670
H23 -2.233 -0.420 0.979

Angles: C1–S2–C3 100°, S2–C3–C4 113°, S2–C3–C11 108°, C4–C3–C11 110°, C3–C4–C5 111°, C4–C5–N6 111°, C5–N6–N7 114°, C5–N6–C10 113°, N7–N6–C10 114°, N6–N7–O8 117°, N6–N7–O9 117°, O8–N7–O9 125°, N6–C10–C11 111°, C3–C11–C10 111°

CC#C[C@H]1CC[C@@H]1S

atom x y z
C1 -2.357 -0.265 -2.783
C2 -1.470 0.028 -1.662
C3 -0.735 0.278 -0.737
C4 0.153 0.525 0.382
C5 -0.202 -0.045 1.782
C6 1.302 -0.318 2.007
C7 1.475 -0.282 0.476
S8 2.982 0.335 -0.277
H9 -1.787 -0.602 -3.647
H10 -2.920 0.620 -3.072
H11 -3.066 -1.047 -2.519
H12 0.382 1.588 0.467
H13 -0.766 -0.970 1.681
H14 -0.710 0.621 2.471
H15 1.795 0.537 2.468
H16 1.596 -1.226 2.523
H17 1.322 -1.273 0.049
H18 3.008 1.496 0.390

Angles: C1–C2–C3 180°, C2–C3–C4 178°, C3–C4–C5 120°, C3–C4–C7 119°, C5–C4–C7 87°, C4–C5–C6 88°, C5–C6–C7 88°, C4–C7–C6 89°, C4–C7–S8 121°, C6–C7–S8 121°

c1ccc(O[C@H]2CO2)cc1

atom x y z
C1 -2.512 0.860 -1.086
C2 -2.235 -0.460 -1.433
C3 -1.061 -1.065 -1.013
C4 -0.155 -0.342 -0.244
O5 0.996 -1.005 0.117
C6 1.687 -0.467 1.179
C7 3.116 -0.707 1.231
O8 2.577 0.591 0.900
C9 -0.410 0.980 0.105
C10 -1.598 1.570 -0.319
H11 -3.427 1.329 -1.415
H12 -2.938 -1.022 -2.031
H13 -0.830 -2.090 -1.267
H14 1.087 -0.331 2.073
H15 3.624 -0.761 2.184
H16 3.567 -1.229 0.401
H17 0.312 1.549 0.670
H18 -1.799 2.598 -0.051

Angles: C2–C1–C10 119°, C1–C2–C3 120°, C2–C3–C4 119°, C3–C4–O5 116°, C3–C4–C9 121°, O5–C4–C9 123°, C4–O5–C6 116°, O5–C6–C7 117°, O5–C6–O8 117°, C7–C6–O8 61°, C6–C7–O8 58°, C6–O8–C7 61°, C4–C9–C10 119°, C1–C10–C9 121°

CC[SiH2]c1ccc(C)cc1

atom x y z
C1 -1.613 2.646 1.070
C2 -0.390 2.413 1.961
Si3 1.114 1.854 1.000
C4 0.773 0.252 0.112
C5 0.848 -0.976 0.780
C6 0.537 -2.168 0.136
C7 0.142 -2.177 -1.202
C8 -0.158 -3.468 -1.909
C9 0.063 -0.958 -1.874
C10 0.374 0.234 -1.229
H11 -2.480 2.957 1.652
H12 -1.417 3.421 0.328
H13 -1.883 1.738 0.531
H14 -0.613 1.655 2.715
H15 -0.139 3.325 2.509
H16 1.458 2.879 -0.013
H17 2.259 1.673 1.920
H18 1.155 -1.008 1.818
H19 0.602 -3.103 0.676
H20 0.747 -3.882 -2.356
H21 -0.556 -4.210 -1.219
H22 -0.882 -3.318 -2.708
H23 -0.246 -0.942 -2.912
H24 0.307 1.164 -1.781

Angles: C1–C2–Si3 113°, C2–Si3–C4 111°, Si3–C4–C5 121°, Si3–C4–C10 121°, C5–C4–C10 117°, C4–C5–C6 121°, C5–C6–C7 121°, C6–C7–C8 121°, C6–C7–C9 118°, C8–C7–C9 121°, C7–C9–C10 121°, C4–C10–C9 121°

C=C[C@H](Cc1ccccc1)N/C=C/S(C)(=O)=O

atom x y z
C1 2.106 -0.205 -0.649
C2 1.642 0.934 -0.145
C3 0.200 1.216 0.191
C4 0.011 1.531 1.689
C5 0.103 0.317 2.573
C6 -1.059 -0.326 3.002
C7 -0.994 -1.475 3.785
C8 0.240 -1.995 4.153
C9 1.406 -1.358 3.738
C10 1.338 -0.212 2.954
N11 -0.706 0.165 -0.199
C12 -1.144 -0.021 -1.464
C13 -0.816 0.720 -2.543
S14 -1.624 0.403 -4.037
C15 -0.369 -0.266 -5.089
O16 -2.597 -0.633 -3.823
O17 -2.022 1.654 -4.618
H18 1.446 -1.033 -0.865
H19 3.158 -0.331 -0.862
H20 2.325 1.754 0.054
H21 -0.096 2.117 -0.357
H22 -0.967 1.996 1.815
H23 0.766 2.265 1.976
H24 -2.024 0.088 2.733
H25 -1.906 -1.956 4.112
H26 0.296 -2.886 4.761
H27 2.371 -1.753 4.027
H28 2.249 0.276 2.636
H29 -0.943 -0.525 0.491
H30 -1.846 -0.834 -1.596
H31 -0.126 1.549 -2.539
H32 0.438 0.455 -5.178
H33 -0.839 -0.426 -6.056
H34 -0.016 -1.204 -4.671

Angles: C1–C2–C3 125°, C2–C3–C4 112°, C2–C3–N11 114°, C4–C3–N11 110°, C3–C4–C5 113°, C4–C5–C6 120°, C4–C5–C10 121°, C6–C5–C10 119°, C5–C6–C7 121°, C6–C7–C8 120°, C7–C8–C9 120°, C8–C9–C10 120°, C5–C10–C9 121°, C3–N11–C12 124°, N11–C12–C13 126°, C12–C13–S14 118°, C13–S14–C15 105°, C13–S14–O16 109°, C13–S14–O17 109°, C15–S14–O16 107°, C15–S14–O17 107°, O16–S14–O17 120°

C3 [C@H]: H21, C4, N11 anticlockwise seen from C2
C12=C13 E: N11 and S14 on opposite sides